Computed positions (Å), relaxed molecules. Atoms in no particular order

21
C9H11Cl
C -1.41 1.25 0.95
C 0.44 0.52 -0.57
H 0.15 -2.22 0.13
H 2.23 -0.10 0.56
H 1.38 0.28 2.78
C -0.62 0.97 2.18
C -0.34 -1.92 -0.80
H -1.56 1.27 -1.13
C 0.89 -0.78 -2.63
C 0.75 0.47 1.92
H -2.41 1.64 1.10
C -0.93 1.05 -0.27
C 0.36 -0.74 -1.41
H 0.85 -1.67 -3.24
H -1.37 -1.67 -0.56
H 0.97 1.26 -1.16
C 1.23 0.27 0.69
H 1.39 0.09 -3.05
H -0.33 -2.77 -1.48
H -1.16 0.30 2.85
Cl -0.50 2.50 3.16

SMILES: C=C(C)[C@@H]1C=C[C@@H](Cl)C=C1


17
C7H6F3N
C 1.43 -0.33 1.45
F -2.49 -0.92 -0.37
F -0.97 -2.27 -1.08
H 1.03 1.49 -0.59
H 1.79 -1.10 2.11
F -1.66 -0.67 -2.34
H 0.36 1.60 1.58
H -0.01 0.45 2.94
H -0.53 -1.33 1.30
C 0.28 0.91 -1.11
C -1.36 -0.99 -1.09
C 0.36 0.59 1.94
N -0.11 1.78 -3.51
C 0.02 1.34 -2.45
H 2.16 0.06 0.75
C -0.31 -0.11 -0.47
C 0.02 -0.49 0.93

SMILES: N#C/C=C(/C1CC1)C(F)(F)F